**Reaction enthalpies from bond strengths, calculated (gas phase, 298.15 K, bond dissociation enthalpies in kcal/mol, ±0.5 kcal/mol)**

CC#CCC(O)=S + C -> CC + C#CCC(O)=S
Broken: C-C in CC#CCC(O)=S 126.4, C-H in C 104.7
Formed: C-C in CC 90.0, C-H in C#CCC(O)=S 133.8
ΔH = 231.1 - 223.8 = 7.3 kcal/mol

CC(=O)CC(=S)CC(=O)O + [H][H] -> CC(=O)CC(C)=S + O=CO
Broken: C-C in CC(=O)CC(=S)CC(=O)O 74.7, H-H in [H][H] 104.1
Formed: C-H in CC(=O)CC(C)=S 84.9, C-H in O=CO 98.4
ΔH = 178.8 - 183.3 = -4.5 kcal/mol